Calculated positions (Å) and forces (eV/Å, ±0.009), one bond to hydrogen stretched or pressed. Atoms in the order of the SMILES, hydrogens last

| molecule | bond | relaxed length (Å) | length (Å) | force on H, away from its neighbour (eV/Å) | energy above the relaxed shape (eV) |
| --- | --- | --- | --- | --- | --- |
| CO[C@@H]1CCC[C@@H]1C=[N+]=[N-] | C3–H14 | 1.094 | 1.423 | -4.159 | 0.935 |
| CO[C@@](N)(C#N)CCF | N4–H13 | 1.009 | 0.928 | 4.705 | 0.175 |

CO[C@@H]1CCC[C@@H]1C=[N+]=[N-]

atom x y z Fx Fy Fz
C1 -2.575 -0.083 0.748 -0.139 0.066 0.065
O2 -1.437 0.072 -0.067 0.360 -0.475 0.316
C3 -0.255 -0.434 0.534 -0.851 -2.825 1.092
C4 0.345 0.558 1.525 -0.073 -0.229 0.211
C5 1.039 1.621 0.645 -0.050 -0.009 -0.017
C6 1.184 0.983 -0.752 -0.056 0.005 -0.016
C7 0.807 -0.497 -0.565 -0.042 -0.294 0.038
C8 0.360 -1.199 -1.806 0.026 0.026 -0.005
N9 1.052 -2.186 -2.277 0.006 -0.006 0.004
N10 1.678 -3.054 -2.678 -0.007 0.006 0.004
H11 -2.752 -1.139 0.975 0.066 0.021 -0.023
H12 -2.485 0.467 1.689 0.013 -0.024 -0.023
H13 -3.422 0.310 0.193 0.013 0.018 -0.014
H14 -0.520 -1.713 1.098 0.774 3.746 -1.634
H15 -0.403 0.981 2.192 -0.003 -0.007 -0.003
H16 1.073 0.033 2.145 -0.014 0.010 -0.012
H17 0.440 2.527 0.590 -0.006 0.003 -0.001
H18 2.004 1.900 1.064 0.002 -0.025 0.012
H19 2.183 1.089 -1.170 0.002 -0.016 0.004
H20 0.482 1.435 -1.452 0.008 -0.002 0.009
H21 1.664 -1.035 -0.150 -0.019 0.015 -0.002
H22 -0.526 -0.931 -2.354 -0.011 -0.004 -0.004

CO[C@@](N)(C#N)CCF

atom x y z Fx Fy Fz
C1 0.489 1.604 -1.953 0.013 -0.001 0.011
O2 1.003 0.870 -0.854 0.006 -0.007 -0.004
C3 0.039 0.126 -0.153 0.024 0.033 0.077
N4 -1.067 0.945 0.280 3.175 -0.533 3.221
C5 -0.422 -0.986 -1.048 -0.012 0.008 -0.006
N6 -0.797 -1.844 -1.728 0.001 0.002 0.011
C7 0.782 -0.456 1.045 0.038 0.014 -0.019
C8 0.045 -1.515 1.825 0.012 -0.032 -0.021
F9 -1.058 -0.963 2.479 -0.016 0.010 0.006
H10 1.346 2.054 -2.442 -0.002 0.005 -0.008
H11 -0.023 0.946 -2.661 0.003 -0.004 -0.001
H12 -0.188 2.388 -1.615 -0.013 0.004 0.002
H13 -1.725 1.019 -0.370 -3.301 0.466 -3.322
H14 -1.485 0.562 1.117 0.094 0.032 0.037
H15 1.039 0.382 1.692 -0.006 -0.005 -0.005
H16 1.711 -0.888 0.670 -0.018 -0.004 0.009
H17 -0.326 -2.313 1.183 -0.004 0.010 0.010
H18 0.691 -1.938 2.591 0.003 -0.001 0.004